# Computed effects of one substituent (gas phase, 298.15 K, ±2 kJ/mol)

## Bond dissociation enthalpy

substituent	molecule	product	bond dissociation enthalpy (kJ/mol)
amino	CC(N)CO	C[C](N)CO + [H]	388.4
dimethylamino	CC(CO)N(C)C	C[C](CO)N(C)C + [H]	392.5
benzyl	CC(CO)Cc1ccccc1	C[C](CO)Cc1ccccc1 + [H]	406.0
methyl	CC(C)CO	C[C](C)CO + [H]	406.3
trifluoromethyl	CC(CO)C(F)(F)F	C[C](CO)C(F)(F)F + [H]	417.8

## Deprotonation enthalpy

substituent	molecule	product	deprotonation enthalpy (kJ/mol)
formyl	O=CC(S)NC(=O)c1ccccc1	O=C[C-](S)NC(=O)c1ccccc1	1432.7
cyano	N#CC(S)NC(=O)c1ccccc1	N#C[C-](S)NC(=O)c1ccccc1	1447.1
carboxy	O=C(NC(S)C(=O)O)c1ccccc1	O=C(N[C-](S)C(=O)O)c1ccccc1	1455.0
methoxycarbonyl	COC(=O)C(S)NC(=O)c1ccccc1	COC(=O)[C-](S)NC(=O)c1ccccc1	1474.6
carbamoyl	NC(=O)C(S)NC(=O)c1ccccc1	NC(=O)[C-](S)NC(=O)c1ccccc1	1481.7

substituent	molecule	product	deprotonation enthalpy (kJ/mol)
formyl	NC(C=O)C(=O)NCOC(F)(F)F	N[C-](C=O)C(=O)NCOC(F)(F)F	1395.9
carbamoyl	NC(=O)C(N)C(=O)NCOC(F)(F)F	NC(=O)[C-](N)C(=O)NCOC(F)(F)F	1423.0
vinyl	C=CC(N)C(=O)NCOC(F)(F)F	C=C[C-](N)C(=O)NCOC(F)(F)F	1450.7
cyanomethyl	N#CCC(N)C(=O)NCOC(F)(F)F	N#CC[C-](N)C(=O)NCOC(F)(F)F	1468.8
trimethylsilyl	C[Si](C)(C)C(N)C(=O)NCOC(F)(F)F	C[Si](C)(C)[C-](N)C(=O)NCOC(F)(F)F	1486.5